## Tautomeric equilibria (computed, gas phase, 298.15 K, ±0.02 eV)

tautomer A,tautomer B,ΔH (A to B) (eV),ΔG (A to B) (eV),B at equilibrium (%)
C=C(O)N1CCOC(C)C1,CC(=O)N1CCOC(C)C1,-1.040,-1.066,>99
O=[N+]([O-])NC(S)=NC1CC1,O=[N+]([O-])NC(=S)NC1CC1,-0.537,-0.521,>99
O=[N+]([O-])N=C(S)NC1CC1,O=[N+]([O-])NC(=S)NC1CC1,-0.357,-0.338,>99
CN(C)CN=C(O)OCCN,CN(C)CNC(=O)OCCN,-0.652,-0.683,>99
N=C(O)c1ccnc(C(F)(F)F)n1,NC(=O)c1ccnc(C(F)(F)F)n1,-0.527,-0.548,>99